**Reaction thermochemistry (calculated, isolated molecules, 298.15 K, ±0.03 eV)**

reaction: type, reaction enthalpy (eV), Gibbs energy of reaction (eV)
NCc1cccc(C2CO2)c1 + ClCl ⇌ NCc1ccc(Cl)c(C2CO2)c1 + Cl: chlorination of the aromatic ring, -1.273, -1.243
NCc1cccc(C2CO2)c1 + O[N+](=O)[O-] ⇌ NCc1cc(C2CO2)ccc1[N+](=O)[O-] + O: nitration of the aromatic ring with nitric acid, -1.248, -1.158
NCc1cccc(CC(N)=O)c1 + C ⇌ CC(N)=O + Cc1cccc(CN)c1: exchange of groups with methane, 0.142, -0.032
NCc1cccc(CC(N)=O)c1 + O ⇌ N + NCc1cccc(CC(=O)O)c1: hydrolysis of the C(=O)-N bond, 0.100, 0.113